Molecules in contact, computed (gas phase, best geometry found, against the relaxed molecules far apart, ±0.4 kJ/mol)

pair: binding energy (kJ/mol); closest contact
- C#CC with Cl: 16.9; C···H 2.33 Å
- OCCC=S with CNC(C)=O: 47.5; H···O 1.84 Å

9
C#CC and Cl, binding energy 16.9 kJ/mol
C 0.0784 0.7949 1.4456
C -0.1891 0.6377 0.2801
C -0.5030 0.4297 -1.1293
H 0.3063 0.9504 2.4710
H 0.1872 -0.2883 -1.5687
H -1.5145 0.0461 -1.2418
H -0.4243 1.3659 -1.6772
Cl 1.2363 -2.5591 0.5640
H 0.8228 -1.3774 0.8563

23
OCCC=S and CNC(C)=O, binding energy 47.5 kJ/mol
O 0.5120 -0.1110 -2.6520
C -0.8843 -0.0721 -2.5038
C -1.4610 -1.3550 -1.8861
C -0.9518 -1.5726 -0.5037
S -1.8375 -1.4689 0.8494
H 0.9104 0.1389 -1.8055
H -1.3130 0.0459 -3.4983
H -1.1981 0.7873 -1.9023
H -2.5493 -1.2974 -1.8762
H -1.1462 -2.1918 -2.5145
H 0.1134 -1.7768 -0.4264
C 1.6172 -0.7263 2.4490
N 0.9675 0.5393 2.1736
C 0.8225 0.9924 0.9153
C -0.0226 2.2251 0.7414
O 1.3456 0.4230 -0.0391
H 1.9357 -0.7432 3.4871
H 0.9397 -1.5596 2.2613
H 2.4840 -0.8221 1.8027
H 0.4311 0.9784 2.8980
H -0.9737 1.9270 0.3015
H 0.4751 2.8987 0.0494
H -0.2167 2.7406 1.6791